## Computed enthalpies of isomers of C10H17NOS (isolated molecules, 298.15 K, machine-learned potential, ±0.2 kcal/mol)

isomer	enthalpy above the lowest of these (kcal/mol)
CS[C@]12CC[C@H]1CC[C@H](C(N)=O)C2	1.7
CS[C@]12CC[C@@H]1CC[C@H](C(N)=O)C2	9.7
CS[C@]12CC[C@H]1CC[C@@H](C(N)=O)C2	0.0
CS[C@]12CC[C@@H]1CC[C@@H](C(N)=O)C2	8.7